Enthalpies of homolysis, computed (isolated molecules, 298.15 K, from a machine-learned potential, ±0.02 eV)

CNC(=O)C(O)[Si](C)(C)c1c(S(C)(=O)=O)nnc(C=NO)c1Br:

bond,radicals formed,enthalpy of homolysis (eV)
N-H,C[N]C(=O)C(O)[Si](C)(C)c1c(S(C)(=O)=O)nnc(C=NO)c1Br + [H] (hydrogen atom),4.693
C-Si,CNC(=O)C(O)[Si](C)C + CS(=O)(=O)c1[c]c(Br)c(C=NO)nn1,4.633
C-C,CNC(=O)C(O)[Si](C)(C)c1c(Br)[c]nnc1S(C)(=O)=O + [CH]=NO,4.584
C-H,[CH2]S(=O)(=O)c1nnc(C=NO)c(Br)c1[Si](C)(C)C(O)C(=O)NC + [H] (hydrogen atom),4.553
C-H,CNC(=O)C(O)[Si](C)(C)c1c(S(C)(=O)=O)nnc([C]=NO)c1Br + [H] (hydrogen atom),4.455
C-N,C[NH] + C[Si](C)(c1c(S(C)(=O)=O)nnc(C=NO)c1Br)C(O)[C]=O,4.395
O-H,CNC(=O)C([O])[Si](C)(C)c1c(S(C)(=O)=O)nnc(C=NO)c1Br + [H] (hydrogen atom),4.387
C-H,[CH2][Si](C)(c1c(S(C)(=O)=O)nnc(C=NO)c1Br)C(O)C(=O)NC + [H] (hydrogen atom),4.330
C-N,[CH3] (methyl radical) + C[Si](C)(c1c(S(C)(=O)=O)nnc(C=NO)c1Br)C(O)C([NH])=O,4.329
C-H,[CH2]NC(=O)C(O)[Si](C)(C)c1c(S(C)(=O)=O)nnc(C=NO)c1Br + [H] (hydrogen atom),4.054
C-O,CNC(=O)[CH][Si](C)(C)c1c(S(C)(=O)=O)nnc(C=NO)c1Br + [OH] (hydroxyl radical),3.863
C-H,CNC(=O)[C](O)[Si](C)(C)c1c(S(C)(=O)=O)nnc(C=NO)c1Br + [H] (hydrogen atom),3.838
C-Si,CNC(=O)C(O)[Si](C)c1c(S(C)(=O)=O)nnc(C=NO)c1Br + [CH3] (methyl radical),3.809
C-C,CN[C]=O + C[Si](C)([CH]O)c1c(S(C)(=O)=O)nnc(C=NO)c1Br,3.628
O-H,CNC(=O)C(O)[Si](C)(C)c1c(S(C)(=O)=O)nnc(C=N[O])c1Br + [H] (hydrogen atom),3.557
C-S,CNC(=O)C(O)[Si](C)(C)c1c([S](=O)=O)nnc(C=NO)c1Br + [CH3] (methyl radical),3.293
C-S,CNC(=O)C(O)[Si](C)(C)c1[c]nnc(C=NO)c1Br + C[S](=O)=O,3.196
C-Si,CNC(=O)[CH]O + C[Si](C)c1c(S(C)(=O)=O)nnc(C=NO)c1Br,3.189
C-Br,CNC(=O)C(O)[Si](C)(C)c1[c]c(C=NO)nnc1S(C)(=O)=O + [Br] (bromine atom),3.037
N-O,CNC(=O)C(O)[Si](C)(C)c1c(S(C)(=O)=O)nnc(C=[N])c1Br + [OH] (hydroxyl radical),2.754

C=CCc1cc(-c2ccc(F)cc2)n[nH]1:

bond,radicals formed,enthalpy of homolysis (eV)
C-F,C=CCc1cc(-c2cc[c]cc2)n[nH]1 + [F] (fluorine atom),5.498
C-C,C=CCc1c[c]n[nH]1 + Fc1cc[c]cc1,5.421
C-H,C=CCc1[c]c(-c2ccc(F)cc2)n[nH]1 + [H] (hydrogen atom),5.200
C-H,C=CCc1cc(-c2c[c]c(F)cc2)n[nH]1 + [H] (hydrogen atom),4.983
C-H,C=CCc1cc(-c2[c]cc(F)cc2)n[nH]1 + [H] (hydrogen atom),4.884
C-H,[CH]=CCc1cc(-c2ccc(F)cc2)n[nH]1 + [H] (hydrogen atom),4.832
C-H,C=[C]Cc1cc(-c2ccc(F)cc2)n[nH]1 + [H] (hydrogen atom),4.725
N-H,C=CCC1=CC(c2ccc(F)cc2)=N[N]1 + [H] (hydrogen atom),4.347
C-C,[CH2]C=C (allyl radical) + Fc1ccc(-c2c[c][nH]n2)cc1,4.195
C-C,[CH]=C (vinyl radical) + [CH2]c1cc(-c2ccc(F)cc2)n[nH]1,3.847
C-H,C=C[CH]c1cc(-c2ccc(F)cc2)n[nH]1 + [H] (hydrogen atom),3.499

CP(C)COP(=O)(O)O:

bond,radicals formed,enthalpy of homolysis (eV)
O-P,CP(C)CO[P](=O)O + [OH] (hydroxyl radical),5.362
O-H,CP(C)COP([O])(=O)O + [H] (hydrogen atom),4.947
O-P,CP(C)C[O] + O=[P](O)O,4.570
C-H,[CH2]P(C)COP(=O)(O)O + [H] (hydrogen atom),4.212
C-H,CP(C)[CH]OP(=O)(O)O + [H] (hydrogen atom),4.167
C-O,[CH2]P(C)C + [O]P(=O)(O)O,3.760
C-P,[CH3] (methyl radical) + C[P]COP(=O)(O)O,3.312
C-P,C[P]C + [CH2]OP(=O)(O)O,3.142

N#Cc1ccc2c(-c3ccccc3)c[nH]c2c1:

bond,radicals formed,enthalpy of homolysis (eV)
C-C,[C]#N + [c]1ccc2c(-c3ccccc3)c[nH]c2c1,5.865
C-C,N#Cc1ccc2[c]c[nH]c2c1 + [c]1ccccc1 (phenyl radical),5.455
C-H,N#Cc1ccc2c(-c3ccccc3)[c][nH]c2c1 + [H] (hydrogen atom),5.187
C-H,N#Cc1[c]c2[nH]cc(-c3ccccc3)c2cc1 + [H] (hydrogen atom),4.995
C-H,N#Cc1[c]cc2c(-c3ccccc3)c[nH]c2c1 + [H] (hydrogen atom),4.977
C-H,N#Cc1c[c]c2c(-c3ccccc3)c[nH]c2c1 + [H] (hydrogen atom),4.910
C-H,N#Cc1ccc2c(-c3cc[c]cc3)c[nH]c2c1 + [H] (hydrogen atom),4.902
C-H,N#Cc1ccc2c(-c3[c]cccc3)c[nH]c2c1 + [H] (hydrogen atom),4.888
C-H,N#Cc1ccc2c(-c3c[c]ccc3)c[nH]c2c1 + [H] (hydrogen atom),4.882
N-H,N#Cc1ccc2c(c1)[N]C=C2c1ccccc1 + [H] (hydrogen atom),3.859

SC=Cc1cccs1:

bond,radicals formed,enthalpy of homolysis (eV)
C-C,[CH]=CS + [c]1cccs1,5.305
C-H,SC=Cc1cc[c]s1 + [H] (hydrogen atom),5.103
C-H,SC=Cc1c[c]cs1 + [H] (hydrogen atom),5.016
C-H,SC=Cc1[c]ccs1 + [H] (hydrogen atom),4.905
C-H,S[C]=Cc1cccs1 + [H] (hydrogen atom),4.525
C-H,SC=[C]c1cccs1 + [H] (hydrogen atom),4.413
C-S,[SH] (sulfanyl radical) + [CH]=Cc1cccs1,3.775
S-H,[S]C=Cc1cccs1 + [H] (hydrogen atom),3.262

CC(=O)NC1CCC(Cc2ccccc2)CC1:

bond,radicals formed,enthalpy of homolysis (eV)
C-H,CC(=O)NC1CCC(Cc2cc[c]cc2)CC1 + [H] (hydrogen atom),4.895
C-H,CC(=O)NC1CCC(Cc2c[c]ccc2)CC1 + [H] (hydrogen atom),4.874
C-H,CC(=O)NC1CCC(Cc2[c]cccc2)CC1 + [H] (hydrogen atom),4.870
N-H,CC(=O)[N]C1CCC(Cc2ccccc2)CC1 + [H] (hydrogen atom),4.651
C-C,[CH2]C1CCC(NC(C)=O)CC1 + [c]1ccccc1 (phenyl radical),4.499
C-H,CC(=O)NC1[CH]CC(Cc2ccccc2)CC1 + [H] (hydrogen atom),4.314
C-H,CC(=O)NC1C[CH]C(Cc2ccccc2)CC1 + [H] (hydrogen atom),4.304
C-H,[CH2]C(=O)NC1CCC(Cc2ccccc2)CC1 + [H] (hydrogen atom),4.271
C-H,CC(=O)NC1CC[C](Cc2ccccc2)CC1 + [H] (hydrogen atom),4.252
C-N,C[C]=O (acetyl radical) + [NH]C1CCC(Cc2ccccc2)CC1,4.204
C-N,CC([NH])=O + [CH]1CCC(Cc2ccccc2)CC1,4.196
C-H,CC(=O)N[C]1CCC(Cc2ccccc2)CC1 + [H] (hydrogen atom),4.132
C-H,CC(=O)NC1CCC([CH]c2ccccc2)CC1 + [H] (hydrogen atom),3.950
C-C,[CH3] (methyl radical) + O=[C]NC1CCC(Cc2ccccc2)CC1,3.814
C-C,CC(=O)NC1CC[CH]CC1 + [CH2]c1ccccc1 (benzyl radical),3.367

CSCOCCc1ccccc1:

bond,radicals formed,enthalpy of homolysis (eV)
C-H,CSCOCCc1cc[c]cc1 + [H] (hydrogen atom),4.839
C-H,CSCOCCc1[c]cccc1 + [H] (hydrogen atom),4.839
C-H,CSCOCCc1c[c]ccc1 + [H] (hydrogen atom),4.823
C-C,[CH2]COCSC + [c]1ccccc1 (phenyl radical),4.494
C-H,CSCO[CH]Cc1ccccc1 + [H] (hydrogen atom),4.133
C-H,[CH2]SCOCCc1ccccc1 + [H] (hydrogen atom),4.097
C-H,CS[CH]OCCc1ccccc1 + [H] (hydrogen atom),4.034
C-H,CSCOC[CH]c1ccccc1 + [H] (hydrogen atom),3.922
C-O,CSC[O] + [CH2]Cc1ccccc1,3.718
C-O,[CH2]SC + [O]CCc1ccccc1,3.444
C-C,[CH2]OCSC + [CH2]c1ccccc1 (benzyl radical),3.277
C-S,[CH3] (methyl radical) + [S]COCCc1ccccc1,3.213
C-S,C[S] + [CH2]OCCc1ccccc1,3.089

FC(F)Cc1ccsc1:

bond,radicals formed,enthalpy of homolysis (eV)
C-F,[F] (fluorine atom) + F[CH]Cc1ccsc1,5.273
C-H,FC(F)Cc1[c]scc1 + [H] (hydrogen atom),5.115
C-H,FC(F)Cc1c[c]sc1 + [H] (hydrogen atom),5.110
C-H,FC(F)Cc1[c]csc1 + [H] (hydrogen atom),5.016
C-C,[CH2]C(F)F + [c]1ccsc1,4.673
C-H,F[C](F)Cc1ccsc1 + [H] (hydrogen atom),4.419
C-H,FC(F)[CH]c1ccsc1 + [H] (hydrogen atom),3.949
C-C,F[CH]F + [CH2]c1ccsc1,3.644